Computed electron affinities of radicals (gas phase, 298.15 K, ±3 kJ/mol)

radical,anion,electron affinity (kJ/mol)
C[Si](C)(C)C1CCC(C[NH])C(C(F)(F)F)C1,C[Si](C)(C)C1CCC(C[NH-])C(C(F)(F)F)C1,105.1